**Geometry and vibrations, computed (gas phase, Å, at the energy minimum)**

O=C[C@H](/C=C\CO)C(=O)O, C6H8O4

Vibrational wavenumbers, cm⁻¹: 22, 72, 110, 122, 179, 197, 223, 236, 346, 416, 439, 511, 619, 652, 668, 710, 749, 766, 882, 944, 980, 1000, 1020, 1065, 1068, 1142, 1167, 1242, 1258, 1276, 1293, 1395, 1406, 1415, 1439, 1454, 1496, 1704, 1762, 1811, 2996, 2999, 3068, 3139, 3144, 3177, 3696, 3760
Zero-point energy: 87.5 kcal/mol
Entropy at 298.15 K (vibrations below 60 cm^-1 counted as 60): 419.6 J/(mol K)
Rotational constants (GHz): 2.054, 0.874, 0.777

18
O=C[C@H](/C=C\CO)C(=O)O
O 2.08 -0.79 0.81
C 0.58 2.32 0.29
C -0.94 -1.86 -0.81
O -1.17 -1.77 -2.13
H -1.71 -0.24 1.04
H 0.17 3.13 -0.32
C 1.04 -1.37 0.58
O 1.54 1.68 -0.52
H 1.96 0.98 0.00
H -1.23 2.01 1.44
C -0.56 1.48 0.78
C -0.85 0.19 0.55
H 1.05 2.79 1.16
O -1.42 -2.71 -0.11
H 0.44 -0.23 -1.13
H -1.77 -2.50 -2.36
C -0.04 -0.76 -0.31
H 0.81 -2.34 1.04

CNc1cccc2c1C[C@H](C=O)CC2, C12H15NO

Vibrational wavenumbers, cm⁻¹: 51, 79, 90, 153, 158, 191, 215, 240, 267, 301, 302, 330, 418, 449, 466, 485, 507, 559, 584, 618, 710, 716, 727, 779, 808, 838, 871, 880, 903, 948, 978, 981, 1036, 1053, 1092, 1098, 1127, 1149, 1156, 1172, 1186, 1199, 1207, 1226, 1259, 1279, 1303, 1322, 1330, 1350, 1375, 1379, 1407, 1427, 1463, 1467, 1485, 1491, 1498, 1504, 1512, 1530, 1551, 1642, 1648, 1778, 2901, 2973, 2994, 3000, 3018, 3043, 3046, 3077, 3086, 3106, 3137, 3174, 3193, 3215, 3615
Zero-point energy: 155.7 kcal/mol
Entropy at 298.15 K (vibrations below 60 cm^-1 counted as 60): 463.8 J/(mol K)
Rotational constants (GHz): 1.136, 0.474, 0.343

29
CNc1cccc2c1C[C@H](C=O)CC2
H 0.02 -3.12 -1.11
H 3.84 0.94 -0.61
H 2.43 -2.42 -1.58
C -1.15 0.86 0.63
H -0.21 2.53 -0.00
C -0.46 -1.40 0.04
H 1.50 1.26 0.42
O 3.96 -0.32 -2.17
C -1.89 3.16 1.01
H -1.91 -2.94 0.42
H 1.00 -2.92 0.32
C -2.64 -1.01 1.01
H -3.59 -1.38 1.36
H -3.13 1.03 1.47
H 1.02 1.08 -1.26
C -2.37 0.36 1.08
C -1.69 -1.88 0.49
C 3.43 0.07 -1.15
C 1.15 0.53 -0.32
H 1.24 -1.33 -2.27
H -2.75 3.09 0.34
C 1.64 -1.71 -1.33
H -1.48 4.17 0.94
C 2.21 -0.55 -0.53
N -0.84 2.21 0.71
C 0.55 -2.38 -0.51
H 2.52 -0.91 0.46
H -2.24 3.02 2.03
C -0.17 -0.03 0.12

C#C[C@H]1c2ccc(C(=O)O)c(OC(F)(F)F)c2C[C@H]1COC, C15H13F3O4

Vibrational wavenumbers, cm⁻¹: 30, 34, 46, 49, 56, 76, 86, 105, 111, 121, 163, 176, 197, 215, 232, 276, 283, 292, 334, 342, 371, 381, 435, 448, 462, 504, 540, 545, 580, 594, 615, 625, 635, 645, 654, 655, 662, 725, 728, 760, 778, 832, 846, 866, 892, 928, 933, 963, 991, 993, 1035, 1057, 1130, 1135, 1140, 1165, 1181, 1186, 1194, 1200, 1220, 1231, 1238, 1253, 1258, 1260, 1283, 1294, 1308, 1323, 1344, 1357, 1371, 1406, 1438, 1478, 1482, 1488, 1500, 1510, 1515, 1525, 1625, 1662, 1792, 2168, 2979, 2997, 3019, 3040, 3054, 3058, 3088, 3110, 3143, 3195, 3216, 3461, 3765
Zero-point energy: 162.5 kcal/mol
Entropy at 298.15 K (vibrations below 60 cm^-1 counted as 60): 621.3 J/(mol K)
Rotational constants (GHz): 0.509, 0.169, 0.143

35
C#C[C@H]1c2ccc(C(=O)O)c(OC(F)(F)F)c2C[C@H]1COC
C -0.91 -1.42 -1.33
C 0.33 2.82 1.11
C 1.48 0.06 3.15
C -3.17 -1.69 -0.87
C -0.22 -2.58 -1.70
C 1.55 4.47 2.22
H 1.36 4.02 3.19
C 1.52 0.32 1.97
H -2.07 -4.14 -3.77
C 1.12 -2.73 -1.30
H 1.45 -0.18 4.19
C -0.77 -3.69 -2.52
H 1.62 -3.63 -1.59
O -0.30 -4.80 -2.54
H 0.03 2.43 2.09
O -1.82 -3.34 -3.29
F -3.03 -2.99 -0.63
C 0.49 1.69 0.13
H -1.46 1.37 -0.84
H 0.78 5.22 2.02
H 2.54 0.93 0.26
F -3.16 -1.08 0.31
C -0.27 -0.43 -0.61
C 1.54 0.62 0.54
F -4.35 -1.49 -1.43
H 2.53 4.94 2.23
H 2.80 -1.87 -0.28
H 0.84 2.10 -0.82
C -0.80 0.89 -0.12
H -1.36 0.75 0.81
O 1.57 3.49 1.21
C 1.07 -0.59 -0.25
C 1.77 -1.74 -0.58
H -0.45 3.51 0.76
O -2.23 -1.21 -1.71